## Computed vibrations (gas phase, harmonic)

### C(=C/[C@H]1CCc2ccccc21)/c1ccccn1, C16H15N

Frequencies (harmonic, cm-1): 21, 34, 61, 96, 141, 160, 202, 223, 275, 353, 366, 409, 422, 449, 511, 514, 522, 561, 610, 616, 634, 702, 726, 733, 754, 756, 786, 814, 835, 857, 878, 904, 907, 952, 968, 984, 989, 996, 1002, 1010, 1012, 1042, 1063, 1067, 1085, 1112, 1121, 1164, 1166, 1171, 1180, 1214, 1230, 1233, 1260, 1281, 1288, 1293, 1310, 1325, 1336, 1350, 1356, 1442, 1472, 1485, 1493, 1501, 1511, 1513, 1609, 1630, 1635, 1654, 1692, 3029, 3036, 3067, 3093, 3107, 3130, 3161, 3170, 3171, 3180, 3186, 3191, 3200, 3202, 3213
Zero-point energy: 7.263 eV
Entropy at 298.15 K (vibrations below 60 cm^-1 counted as 60): 483.9 J/(mol K)
Rotational constants (GHz): 0.967, 0.276, 0.246

### O=CCC(=O)C(=O)Cc1ccc([N+](=O)[O-])cc1, C11H9NO5

Frequencies (harmonic, cm-1): 22, 28, 37, 58, 64, 75, 108, 123, 141, 187, 247, 283, 322, 345, 384, 412, 417, 492, 516, 528, 532, 592, 640, 661, 690, 721, 734, 774, 803, 849, 854, 871, 879, 917, 956, 985, 996, 1011, 1037, 1078, 1123, 1134, 1172, 1199, 1216, 1226, 1298, 1312, 1331, 1338, 1349, 1387, 1412, 1437, 1450, 1472, 1535, 1585, 1649, 1657, 1763, 1766, 1783, 2968, 3061, 3079, 3119, 3144, 3188, 3197, 3236, 3237
Zero-point energy: 5.095 eV
Entropy at 298.15 K (vibrations below 60 cm^-1 counted as 60): 536.4 J/(mol K)
Rotational constants (GHz): 0.919, 0.268, 0.258

### FC(F)(F)[C@H](c1nncs1)[C@H]1CCNC1, C8H10F3N3S

Frequencies (harmonic, cm-1): 36, 49, 56, 70, 82, 128, 147, 260, 268, 283, 305, 323, 344, 427, 537, 547, 556, 602, 632, 638, 676, 717, 726, 804, 816, 831, 880, 883, 911, 915, 957, 1011, 1016, 1042, 1060, 1111, 1133, 1146, 1160, 1192, 1223, 1235, 1243, 1256, 1269, 1285, 1293, 1304, 1324, 1342, 1367, 1388, 1414, 1447, 1447, 1503, 1506, 1514, 1534, 2948, 2975, 3065, 3070, 3082, 3100, 3117, 3123, 3245, 3543
Zero-point energy: 5.111 eV
Entropy at 298.15 K (vibrations below 60 cm^-1 counted as 60): 490.7 J/(mol K)
Rotational constants (GHz): 0.712, 0.467, 0.336

### COC(=O)COc1cccc(Br)c1, C9H9BrO3

Frequencies (harmonic, cm-1): 34, 39, 45, 131, 152, 156, 179, 201, 258, 312, 320, 340, 388, 448, 516, 570, 586, 605, 674, 692, 715, 790, 858, 864, 870, 899, 988, 1009, 1040, 1069, 1085, 1112, 1127, 1178, 1186, 1221, 1256, 1292, 1312, 1332, 1355, 1390, 1458, 1480, 1492, 1498, 1506, 1519, 1623, 1645, 1798, 3066, 3068, 3126, 3152, 3187, 3194, 3214, 3215, 3222
Zero-point energy: 4.529 eV
Entropy at 298.15 K (vibrations below 60 cm^-1 counted as 60): 473.0 J/(mol K)
Rotational constants (GHz): 0.798, 0.368, 0.291

### CC(C)N[C@H]1C[C@H](C)CC[C@@H]1C, C11H23N

Frequencies (harmonic, cm-1): 50, 66, 106, 120, 170, 210, 214, 230, 246, 253, 275, 315, 350, 366, 376, 403, 429, 461, 478, 483, 550, 654, 767, 782, 819, 849, 865, 917, 928, 937, 949, 962, 972, 978, 1000, 1027, 1040, 1086, 1107, 1113, 1138, 1153, 1167, 1188, 1208, 1211, 1226, 1256, 1274, 1319, 1326, 1339, 1351, 1370, 1372, 1379, 1381, 1389, 1400, 1406, 1408, 1414, 1416, 1417, 1485, 1488, 1488, 1493, 1494, 1498, 1503, 1510, 1511, 1514, 1517, 1533, 2935, 3011, 3015, 3020, 3021, 3024, 3025, 3028, 3031, 3036, 3047, 3063, 3070, 3073, 3096, 3097, 3103, 3106, 3108, 3111, 3112, 3130, 3512
Zero-point energy: 8.941 eV
Entropy at 298.15 K (vibrations below 60 cm^-1 counted as 60): 475.1 J/(mol K)
Rotational constants (GHz): 1.331, 0.602, 0.484

### CC(C)N[C@H]1C[C@@H](C)CC[C@H]1C, C11H23N

Frequencies (harmonic, cm-1): 49, 73, 109, 116, 170, 206, 227, 234, 246, 258, 272, 285, 305, 352, 390, 409, 438, 453, 470, 510, 574, 637, 745, 785, 817, 850, 865, 914, 928, 938, 945, 958, 973, 988, 1000, 1026, 1036, 1094, 1104, 1115, 1146, 1165, 1171, 1185, 1190, 1214, 1231, 1263, 1280, 1300, 1336, 1339, 1343, 1366, 1376, 1381, 1387, 1392, 1396, 1403, 1412, 1416, 1417, 1424, 1484, 1485, 1489, 1492, 1495, 1499, 1503, 1506, 1508, 1514, 1517, 1522, 2927, 2996, 3009, 3014, 3021, 3022, 3025, 3025, 3027, 3037, 3042, 3061, 3065, 3070, 3098, 3098, 3105, 3106, 3112, 3114, 3128, 3129, 3493
Zero-point energy: 8.935 eV
Entropy at 298.15 K (vibrations below 60 cm^-1 counted as 60): 475.3 J/(mol K)
Rotational constants (GHz): 1.595, 0.514, 0.468